Relaxed molecules: calculated positions (Å); atoms in the order of the SMILES, hydrogens last

11
CH5BO3S
O 1.07 -0.88 -1.35
B -0.08 -0.51 -0.75
O -1.28 -0.62 -1.38
C -0.06 0.09 0.72
O 1.22 -0.14 1.27
S -0.30 1.92 0.61
H 1.82 -0.77 -0.76
H -1.18 -0.95 -2.27
H -0.85 -0.30 1.35
H 1.26 0.28 2.14
H -1.63 1.87 0.42

Bonds of each atom but hydrogen, with their lengths:
O1: B2 1.35, H7 0.96
B2: O1 1.35, O3 1.36, C4 1.59
O3: B2 1.36, H8 0.95
C4: B2 1.59, O5 1.41, S6 1.85, H9 1.08
O5: C4 1.41, H10 0.97
S6: C4 1.85, H11 1.34

SMILES: OB(O)[C@@H](O)S


17
C6H8N2O
N -0.99 -1.94 3.05
N -0.34 -2.19 2.16
C 0.41 -2.44 1.12
C 0.73 -1.37 0.18
O 1.43 -1.60 -0.79
C 0.19 0.02 0.49
C 0.43 0.99 -0.63
C -0.59 1.11 -1.72
C -0.42 2.22 -0.71
H 0.76 -3.45 1.00
H -0.88 -0.06 0.70
H 0.66 0.36 1.42
H 1.46 1.09 -0.93
H -1.47 0.50 -1.64
H -0.24 1.28 -2.72
H 0.04 3.14 -1.04
H -1.20 2.35 0.03

Bonds of each atom but hydrogen, with their lengths:
N1: N2 1.13
N2: N1 1.13, C3 1.31
C3: N2 1.31, C4 1.46, H10 1.08
C4: C3 1.46, O5 1.22, C6 1.52
O5: C4 1.22
C6: C4 1.52, C7 1.50, H11 1.09, H12 1.10
C7: C6 1.50, C8 1.50, C9 1.50, H13 1.08
C8: C7 1.50, C9 1.51, H14 1.07, H15 1.07
C9: C7 1.50, C8 1.51, H16 1.08, H17 1.08

Double bonds: N1=N2, N2=C3, C4=O5

SMILES: [N-]=[N+]=CC(=O)CC1CC1